# Proton affinities (calculated, isolated molecules, 298.15 K, ±0.6 kcal/mol)

## CN(CN(C)c1c(Cl)cc(F)c2ccnnc12)c1nncc(Br)n1

ion formed                                      atom  proton affinity (kcal/mol)
CN(CN(C)c1c(Cl)cc(F)c2ccnnc12)c1nc(Br)cn[nH+]1  N     239.0
CN(C[NH+](C)c1c(Cl)cc(F)c2ccnnc12)c1nncc(Br)n1  N     232.0
CN(CN(C)c1c(Cl)cc(F)c2ccn[nH+]c12)c1nncc(Br)n1  N     229.3
CN(CN(C)c1c(Cl)cc(F)c2ccnnc12)c1nncc(Br)[nH+]1  N     227.6
CN(C[NH+](C)c1nncc(Br)n1)c1c(Cl)cc(F)c2ccnnc12  N     225.4
CN(CN(C)c1c(Cl)cc(F)c2cc[nH+]nc12)c1nncc(Br)n1  N     225.4
CN(CN(C)c1c(Cl)cc(F)c2ccnnc12)c1n[nH+]cc(Br)n1  N     224.5

## C#CCOC(=O)C(N)N

ion formed            atom  proton affinity (kcal/mol)
C#CCOC(=O)C(N)[NH3+]  N     219.7
C#CCOC(=[OH+])C(N)N   O     206.4

## CC(=O)OC1CCC(C(F)(F)F)CC1CO

ion formed                       atom  proton affinity (kcal/mol)
CC(=[OH+])OC1CCC(C(F)(F)F)CC1CO  O     204.1
CC(=O)[OH+]C1CCC(C(F)(F)F)CC1CO  O     197.5

## COC(=O)c1ccccc1Cl

ion formed             atom  proton affinity (kcal/mol)
COC(=[OH+])c1ccccc1Cl  O     207.7
C[OH+]C(=O)c1ccccc1Cl  O     186.9

## CC(C)c1noc2c1NCC1CCCCC21

ion formed                     atom  proton affinity (kcal/mol)
CC(C)c1[nH+]oc2c1NCC1CCCCC21   N     223.9
CC(C)c1noc2c1[NH2+]CC1CCCCC21  N     219.3

## NCc1ccnnn1

ion formed       atom  proton affinity (kcal/mol)
NCc1ccnn[nH+]1   N     218.8
NCc1ccn[nH+]n1   N     216.8
[NH3+]Cc1ccnnn1  N     215.3
NCc1cc[nH+]nn1   N     214.2

## CC(=O)NCS(=O)(=O)O

ion formed              atom  proton affinity (kcal/mol)
CC(=[OH+])NCS(=O)(=O)O  O     201.7

## CC(=S)c1ccc(F)cc1

ion formed             atom  proton affinity (kcal/mol)
CC(=[SH+])c1ccc(F)cc1  S     207.9

## CS(=O)(=O)COC(=O)c1cccc([N+](=O)[O-])c1

ion formed                                   atom  proton affinity (kcal/mol)
CS(=O)(=O)COC(=[OH+])c1cccc([N+](=O)[O-])c1  O     195.9
CS(=O)(=[OH+])COC(=O)c1cccc([N+](=O)[O-])c1  O     195.7
CS(=O)(=O)C[OH+]C(=O)c1cccc([N+](=O)[O-])c1  O     174.6

## CN(C)NC(=O)NC1CO1

ion formed             atom  proton affinity (kcal/mol)
CN(C)NC(=[OH+])NC1CO1  O     221.3
C[NH+](C)NC(=O)NC1CO1  N     219.3

## O=C(OC(c1ncn[nH]1)S(=O)(=O)CC=NO)c1nnon1

ion formed                                    atom  proton affinity (kcal/mol)
O=C(OC(c1[nH]nc[nH+]1)S(=O)(=O)CC=NO)c1nnon1  N     214.2
O=C(OC(c1ncn[nH]1)S(=O)(=O)CC=[NH+]O)c1nnon1  N     206.8
O=C(OC(c1nc[nH+][nH]1)S(=O)(=O)CC=NO)c1nnon1  N     204.1
O=S(=O)(CC=NO)C(OC(=[OH+])c1nnon1)c1ncn[nH]1  O     182.1
O=C(OC(c1ncn[nH]1)S(=O)(=O)CC=NO)c1n[nH+]on1  N     165.1

## COC(=O)COC(=O)C(O)C(C)(C)C

ion formed                       atom  proton affinity (kcal/mol)
COC(=O)COC(=O)C([OH2+])C(C)(C)C  O     203.1
COC(=O)COC(=[OH+])C(O)C(C)(C)C   O     201.9
COC(=[OH+])COC(=O)C(O)C(C)(C)C   O     200.9
COC(=O)C[OH+]C(=O)C(O)C(C)(C)C   O     190.6